## Bonds broken and formed (computed, isolated molecules, 298.15 K, bond dissociation enthalpies in kJ/mol, machine-learned potential, ±2 kJ/mol)

O=[N+]([O-])c1cnc(Cl)cn1 + chlorine, ClCl -> O=[N+]([O-])c1ncc(Cl)nc1Cl + hydrogen chloride, Cl: ΔH -101.3 kJ/mol
  broken: C-H in O=[N+]([O-])c1cnc(Cl)cn1 462.4, Cl-Cl in chlorine, ClCl 242.0
  formed: C-Cl in O=[N+]([O-])c1ncc(Cl)nc1Cl 374.6, H-Cl in hydrogen chloride, Cl 431.1